Conformers, computed (gas phase, atoms numbered as in the SMILES, hydrogens last, machine-learned potential, ±0.4 kJ/mol)

O/N=C/[C@@H]1c2ccc(OCc3cc(F)cc(O)n3)cc2N[C@H]1F:

conformer  shape                                                                                              energy above the lowest (kJ/mol)
1          H24-O1-N2-C3 -180°; N2-C3-C4-C5 -125°; C7-C8-O9-C10 -2°; C8-O9-C10-C11 75°; O9-C10-C11-C12 22°     0.00
2          H24-O1-N2-C3 -180°; N2-C3-C4-C5 -126°; C7-C8-O9-C10 178°; C8-O9-C10-C11 74°; O9-C10-C11-C12 20°    0.50
3          H24-O1-N2-C3 -180°; N2-C3-C4-C5 -125°; C7-C8-O9-C10 0°; C8-O9-C10-C11 180°; O9-C10-C11-C12 -1°     0.98
4          H24-O1-N2-C3 -180°; N2-C3-C4-C5 -125°; C7-C8-O9-C10 179°; C8-O9-C10-C11 -179°; O9-C10-C11-C12 -1°  2.37
5          H24-O1-N2-C3 179°; N2-C3-C4-C5 120°; C7-C8-O9-C10 179°; C8-O9-C10-C11 74°; O9-C10-C11-C12 20°      3.66

O/N=C\[C@@H]1c2ccc(OCc3cc(F)cc(O)n3)cc2N[C@H]1F:

conformer  shape                                                                                           energy above the lowest (kJ/mol)
1          H24-O1-N2-C3 178°; N2-C3-C4-C5 -170°; C7-C8-O9-C10 -2°; C8-O9-C10-C11 76°; O9-C10-C11-C12 17°   0.00
2          H24-O1-N2-C3 178°; N2-C3-C4-C5 -171°; C7-C8-O9-C10 -2°; C8-O9-C10-C11 75°; O9-C10-C11-C12 20°   0.03
3          H24-O1-N2-C3 178°; N2-C3-C4-C5 -170°; C7-C8-O9-C10 0°; C8-O9-C10-C11 -179°; O9-C10-C11-C12 -2°  1.10

O/N=C\[C@@H]1c2nc(Cl)ccc2[C@H]1CNc1ccccc1:

conformer  shape                                                                                                                                     energy above the lowest (kJ/mol)
1          H21-O1-N2-C3 176°; N2-C3-C4-C5 -172°; C11-C12-C13-N14 173°; C12-C13-N14-C15 -171°; C13-N14-C15-C16 -18°; hydrogen bond N14-H···O1 2.11 Å  0.00
2          H21-O1-N2-C3 178°; N2-C3-C4-C5 166°; C11-C12-C13-N14 -75°; C12-C13-N14-C15 70°; C13-N14-C15-C16 46°                                       1.41
3          H21-O1-N2-C3 178°; N2-C3-C4-C5 163°; C11-C12-C13-N14 -69°; C12-C13-N14-C15 -62°; C13-N14-C15-C16 159°                                     2.42
4          H21-O1-N2-C3 177°; N2-C3-C4-C5 164°; C11-C12-C13-N14 -65°; C12-C13-N14-C15 -60°; C13-N14-C15-C16 -26°                                     2.52
5          H21-O1-N2-C3 -174°; N2-C3-C4-C5 174°; C11-C12-C13-N14 174°; C12-C13-N14-C15 67°; C13-N14-C15-C16 -161°                                    3.63

O/N=C\C[C@@H](c1ncc[nH]1)C1CCCCC1:

conformer  shape                                                                                                                                                energy above the lowest (kJ/mol)
1          H17-O1-N2-C3 177°; N2-C3-C4-C5 80°; C3-C4-C5-C6 64°; C4-C5-C6-N7 40°; C4-C5-C11-C12 -61°; C5 on C11 equatorial                                       0.00
2          H17-O1-N2-C3 -177°; N2-C3-C4-C5 -115°; C3-C4-C5-C6 47°; C4-C5-C6-N7 -143°; C4-C5-C11-C12 56°; C5 on C11 equatorial; hydrogen bond N10-H···O1 2.16 Å  0.47
3          H17-O1-N2-C3 -177°; N2-C3-C4-C5 -76°; C3-C4-C5-C6 -178°; C4-C5-C6-N7 50°; C4-C5-C11-C12 -56°; C5 on C11 equatorial                                   3.42
4          H17-O1-N2-C3 177°; N2-C3-C4-C5 107°; C3-C4-C5-C6 -74°; C4-C5-C6-N7 -116°; C4-C5-C11-C12 178°; C5 on C11 equatorial                                   5.45
5          H17-O1-N2-C3 -179°; N2-C3-C4-C5 133°; C3-C4-C5-C6 149°; C4-C5-C6-N7 59°; C4-C5-C11-C12 54°; C5 on C11 equatorial                                     11.13

O/N=C\C[C@@H]1C[C@@](O)(F)CC[C@H]1OCc1nn[nH]n1:

conformer  shape                                                                                                                                                                                energy above the lowest (kJ/mol)
1          H20-O1-N2-C3 -176°; N2-C3-C4-C5 -96°; C3-C4-C5-C6 68°; C6-C7-O8-H27 48°; C11-C12-O13-C14 -79°; C4 on C5 equatorial; O8 on C7 equatorial; F9 on C7 axial; O13 on C12 equatorial       0.00
2          H20-O1-N2-C3 -179°; N2-C3-C4-C5 -175°; C3-C4-C5-C6 -168°; C6-C7-O8-H27 -175°; C11-C12-O13-C14 -93°; C4 on C5 equatorial; O8 on C7 equatorial; F9 on C7 axial; O13 on C12 equatorial  2.01
3          H20-O1-N2-C3 -180°; N2-C3-C4-C5 78°; C3-C4-C5-C6 -157°; C6-C7-O8-H27 50°; C11-C12-O13-C14 -88°; C4 on C5 equatorial; O8 on C7 equatorial; F9 on C7 axial; O13 on C12 equatorial      3.74
4          H20-O1-N2-C3 177°; N2-C3-C4-C5 102°; C3-C4-C5-C6 -66°; C6-C7-O8-H27 49°; C11-C12-O13-C14 -77°; C4 on C5 equatorial; O8 on C7 equatorial; F9 on C7 axial; O13 on C12 equatorial       6.06
5          H20-O1-N2-C3 179°; N2-C3-C4-C5 101°; C3-C4-C5-C6 -68°; C6-C7-O8-H27 -175°; C11-C12-O13-C14 44°; C4 on C5 equatorial; O8 on C7 equatorial; F9 on C7 axial; O13 on C12 equatorial      9.51

O/N=C/C[C@@H]1CCCN1:

conformer  shape                                                    energy above the lowest (kJ/mol)
1          H10-O1-N2-C3 178°; N2-C3-C4-C5 -113°; C3-C4-C5-C6 56°    0.00
2          H10-O1-N2-C3 180°; N2-C3-C4-C5 -117°; C3-C4-C5-C6 57°    0.56
3          H10-O1-N2-C3 -179°; N2-C3-C4-C5 113°; C3-C4-C5-C6 177°   0.94
4          H10-O1-N2-C3 180°; N2-C3-C4-C5 -117°; C3-C4-C5-C6 -177°  1.44
5          H10-O1-N2-C3 -179°; N2-C3-C4-C5 116°; C3-C4-C5-C6 -66°   1.95